Reaction enthalpies from bond strengths (calculated, isolated molecules, 298.15 K, bond dissociation enthalpies in kcal/mol, machine-learned potential, ±0.6 kcal/mol)

CC(=O)OC(CO)c1ccco1 + CCl → C + CC(=O)OC(c1ccco1)C(O)Cl: ΔH -7.9 kcal/mol
  broken: H-C in CC(=O)OC(CO)c1ccco1 93.5, C-Cl in CCl 83.6
  formed: H-C in C 104.7, C-Cl in CC(=O)OC(c1ccco1)C(O)Cl 80.3

CC(=O)OC(COC(F)(F)F)S(C)=O + O → CC(=O)OO + CS(=O)CCOC(F)(F)F: ΔH 58.7 kcal/mol
  broken: O-C in CC(=O)OC(COC(F)(F)F)S(C)=O 85.9, O-H in O 118.6
  formed: O-O in CC(=O)OO 45.8, C-H in CS(=O)CCOC(F)(F)F 100.0

CC(=O)OC(Cl)Cc1ccco1 + S → CC(=O)OS + ClCCc1ccco1: ΔH 19.7 kcal/mol
  broken: O-C in CC(=O)OC(Cl)Cc1ccco1 88.3, S-H in S 90.9
  formed: O-S in CC(=O)OS 61.0, C-H in ClCCc1ccco1 98.5